# Bond lengths and angles of C=C[C@@H](S/C=C\CO)c1ccc(C#N)cc1, calculated (gas phase, atoms numbered as in the SMILES, hydrogens last)

bond	length (Å)
C1=C2	1.332
C2-C3	1.495
C3-S4	1.837
S4-C5	1.752
C5=C6	1.338
C6-C7	1.494
C7-O8	1.422
C3-C9	1.508
C9:C10	1.393
C10:C11	1.388
C11:C12	1.395
C12-C13	1.434
C13#N14	1.158
C12:C15	1.396
C15:C16	1.386
C16:C9	1.396

angle	value (degrees)
C1-C2-C3	123.3
C2-C3-S4	111.2
C2-C3-C9	112.6
S4-C3-C9	106.4
C3-S4-C5	100.1
S4-C5-C6	123.9
C5-C6-C7	125.7
C6-C7-O8	111.5
C3-C9-C10	120.0
C3-C9-C16	120.8
C10-C9-C16	119.2
C9-C10-C11	120.7
C10-C11-C12	119.6
C11-C12-C13	120.0